Distorted molecules, computed positions (Å), displacements from the relaxed shape (Å), forces (eV/Å, ±0.009) and work on the way back, half of force times distance (eV). Atoms in the order of the SMILES, hydrogens last

**C[C@H]1C=C[C@H](c2cccs2)C=C1**

| atom | x (Å) | y (Å) | z (Å) | dx (Å) | dy (Å) | dz (Å) | Fx (eV/Å) | Fy (eV/Å) | Fz (eV/Å) | work (eV) |
| --- | --- | --- | --- | --- | --- | --- | --- | --- | --- | --- |
| C1 | 2.48 | 2.28 | -1.54 | -0.03 | 0.04 | -0.03 | -1.71 | -0.46 | 1.68 | 0.01 |
| C2 | 2.02 | 1.21 | -0.50 | 0.05 | -0.05 | -0.04 | -2.63 | 1.48 | 1.46 | 0.13 |
| C3 | 0.82 | 1.79 | 0.26 | 0.06 | -0.04 | 0.04 | 1.10 | 0.87 | -0.78 | 0.00 |
| C4 | -0.37 | 1.27 | 0.14 | 0.07 | 0.02 | -0.09 | -1.56 | 0.08 | 1.84 | 0.14 |
| C5 | -0.67 | -0.05 | -0.47 | 0.06 | 0.02 | -0.05 | 0.73 | -1.22 | 5.94 | 0.14 |
| C6 | -1.23 | -1.13 | 0.58 | 0.12 | -0.09 | 0.02 | -6.88 | 3.63 | -7.65 | 0.65 |
| C7 | -2.65 | -1.60 | 0.51 | -0.05 | 0.00 | 0.00 | 5.41 | 3.67 | -2.74 | 0.14 |
| C8 | -2.80 | -2.33 | 1.60 | 0.06 | 0.14 | -0.01 | -13.69 | -4.02 | -3.73 | 0.67 |
| C9 | -1.95 | -2.65 | 2.38 | -0.15 | -0.10 | -0.09 | 11.45 | -0.60 | 9.13 | 1.24 |
| S10 | -0.49 | -1.44 | 1.86 | 0.00 | 0.13 | -0.09 | 2.64 | -3.82 | 6.96 | 0.56 |
| C11 | 0.43 | -0.67 | -1.07 | -0.06 | -0.01 | 0.00 | -2.17 | -2.22 | -1.24 | -0.08 |
| C12 | 1.55 | -0.14 | -1.02 | -0.13 | -0.07 | 0.05 | 10.70 | 2.80 | -2.46 | 0.85 |
| H13 | 2.75 | 3.25 | -1.05 | -0.01 | 0.05 | 0.00 | -0.42 | -0.67 | -0.25 | 0.01 |
| H14 | 1.66 | 2.38 | -2.25 | -0.10 | -0.03 | 0.03 | 0.35 | 0.30 | -0.13 | 0.02 |
| H15 | 3.33 | 1.87 | -1.94 | -0.08 | 0.03 | 0.04 | 2.01 | -0.54 | -1.60 | 0.12 |
| H16 | 2.73 | 1.11 | 0.29 | -0.02 | -0.02 | -0.01 | 1.08 | -0.47 | 0.07 | 0.01 |
| H17 | 0.85 | 2.75 | 0.79 | -0.04 | -0.04 | 0.07 | 0.60 | -0.49 | -0.23 | 0.01 |
| H18 | -1.10 | 1.78 | 0.81 | 0.17 | 0.05 | 0.07 | -0.24 | -0.67 | -0.88 | 0.07 |
| H19 | -1.41 | 0.00 | -1.08 | 0.09 | -0.08 | 0.11 | -4.97 | 0.64 | -4.20 | 0.48 |
| H20 | -3.31 | -1.42 | -0.28 | -0.01 | -0.02 | 0.01 | -0.63 | 0.18 | -0.69 | 0.00 |
| H21 | -3.91 | -3.03 | 1.66 | -0.13 | -0.02 | -0.09 | 2.93 | 2.18 | 0.03 | 0.21 |
| H22 | -1.69 | -3.07 | 3.39 | 0.03 | 0.05 | 0.02 | -1.07 | 0.16 | -1.51 | 0.03 |
| H23 | 0.35 | -1.59 | -1.58 | -0.01 | 0.04 | -0.04 | -0.55 | -1.10 | -0.43 | 0.01 |
| H24 | 2.51 | -0.57 | -1.62 | 0.00 | 0.00 | -0.06 | -2.46 | 0.29 | 1.40 | 0.04 |

Sum of the work: 5.48 eV. Energy above the relaxed shape: 5.68 eV

**CC#CCC(=O)c1ccc([N+](=O)[O-])cc1**

| atom | x (Å) | y (Å) | z (Å) | dx (Å) | dy (Å) | dz (Å) | Fx (eV/Å) | Fy (eV/Å) | Fz (eV/Å) | work (eV) |
| --- | --- | --- | --- | --- | --- | --- | --- | --- | --- | --- |
| C1 | 1.66 | 2.39 | -2.92 | 0.05 | -0.07 | 0.00 | -3.90 | 6.60 | -0.10 | 0.33 |
| C2 | 0.46 | 2.08 | -2.19 | 0.11 | -0.05 | 0.07 | -4.42 | -0.89 | 1.81 | 0.16 |
| C3 | -0.64 | 1.92 | -1.60 | 0.06 | 0.07 | 0.13 | 2.03 | -1.16 | -1.93 | 0.11 |
| C4 | -1.90 | 1.30 | -1.04 | 0.04 | -0.22 | -0.01 | -0.47 | 9.00 | 1.58 | 1.01 |
| C5 | -1.76 | 1.20 | 0.46 | -0.06 | -0.01 | 0.02 | 0.24 | -3.26 | -0.20 | -0.01 |
| O6 | -2.34 | 1.86 | 1.27 | -0.16 | -0.05 | -0.03 | 0.33 | 0.24 | -0.11 | 0.03 |
| C7 | -0.90 | -0.04 | 0.82 | -0.03 | -0.06 | 0.02 | 1.51 | 1.47 | -0.21 | 0.07 |
| C8 | -0.27 | -0.93 | -0.19 | 0.13 | -0.05 | -0.03 | -4.13 | 4.80 | -1.16 | 0.37 |
| C9 | 0.35 | -2.00 | 0.23 | -0.01 | -0.02 | 0.02 | 2.94 | -3.29 | 1.57 | -0.03 |
| C10 | 0.62 | -2.18 | 1.72 | -0.01 | -0.02 | 0.16 | -0.75 | 0.64 | -6.57 | 0.53 |
| N11 | 1.41 | -3.33 | 2.01 | -0.02 | 0.00 | 0.05 | 2.12 | -0.05 | 1.89 | -0.03 |
| O12 | 1.83 | -3.37 | 3.22 | 0.16 | 0.09 | 0.07 | -0.74 | -0.86 | -2.33 | 0.18 |
| O13 | 1.78 | -4.04 | 1.07 | -0.02 | 0.05 | -0.01 | -0.51 | 0.23 | 1.75 | 0.00 |
| C14 | 0.29 | -1.17 | 2.53 | 0.12 | 0.12 | -0.01 | 0.19 | -2.77 | 5.49 | 0.18 |
| C15 | -0.48 | -0.10 | 2.12 | 0.10 | 0.10 | -0.03 | -2.50 | 0.22 | 1.81 | 0.14 |
| H16 | 1.97 | 3.42 | -2.51 | 0.03 | -0.04 | 0.11 | -0.18 | -1.22 | -0.62 | 0.01 |
| H17 | 2.38 | 1.81 | -2.67 | 0.00 | 0.06 | -0.03 | 5.16 | -4.43 | 1.33 | 0.15 |
| H18 | 1.54 | 2.55 | -3.97 | 0.04 | 0.11 | 0.03 | -0.20 | -0.39 | -0.48 | 0.03 |
| H19 | -2.42 | 0.58 | -1.51 | 0.00 | -0.08 | 0.00 | -1.01 | -3.02 | -1.80 | -0.12 |
| H20 | -2.78 | 2.27 | -1.03 | -0.14 | -0.09 | 0.03 | 2.38 | -2.58 | -0.40 | 0.06 |
| H21 | -0.55 | -0.55 | -1.28 | 0.05 | 0.16 | -0.07 | 1.16 | -1.67 | 2.16 | 0.18 |
| H22 | 0.81 | -2.70 | -0.53 | 0.08 | -0.01 | -0.02 | -0.67 | 0.73 | 1.27 | 0.04 |
| H23 | 0.39 | -1.60 | 3.68 | -0.02 | -0.12 | 0.11 | -0.01 | 2.11 | -2.69 | 0.27 |
| H24 | -1.05 | 0.45 | 2.99 | -0.09 | -0.05 | 0.11 | 1.41 | -0.43 | -2.05 | 0.17 |

Sum of the work: 3.83 eV. Energy above the relaxed shape: 4.05 eV

**CC(=O)C[C@H]1[C@@H]2[C@@H](c3ccc(C)cc3)[C@H]12**

| atom | x (Å) | y (Å) | z (Å) | dx (Å) | dy (Å) | dz (Å) | Fx (eV/Å) | Fy (eV/Å) | Fz (eV/Å) | work (eV) |
| --- | --- | --- | --- | --- | --- | --- | --- | --- | --- | --- |
| C1 | -3.03 | -0.55 | -4.00 | 0.03 | 0.02 | 0.00 | 0.29 | 0.71 | -3.48 | -0.01 |
| C2 | -2.29 | 0.71 | -3.76 | 0.01 | 0.00 | -0.01 | -0.52 | 0.39 | 1.25 | 0.01 |
| O3 | -1.63 | 1.26 | -4.59 | 0.00 | 0.03 | 0.02 | 0.80 | 0.46 | -1.25 | 0.01 |
| C4 | -2.40 | 1.31 | -2.37 | 0.00 | 0.01 | -0.01 | -1.21 | 1.58 | -0.11 | -0.01 |
| C5 | -2.13 | 0.33 | -1.35 | -0.07 | 0.02 | -0.07 | 2.53 | -2.99 | 4.26 | 0.27 |
| C6 | -0.62 | -0.03 | -1.07 | 0.00 | 0.00 | 0.00 | -1.15 | 0.94 | -1.79 | 0.00 |
| C7 | -0.71 | -0.42 | 0.31 | -0.01 | 0.06 | -0.04 | -1.56 | -3.22 | 2.28 | 0.13 |
| C8 | 0.43 | -0.34 | 1.25 | -0.10 | 0.07 | 0.05 | 4.54 | -3.28 | -4.02 | 0.44 |
| C9 | 0.54 | 0.31 | 2.40 | 0.02 | 0.04 | -0.01 | -3.06 | 1.05 | 1.40 | 0.02 |
| C10 | 1.62 | 0.27 | 3.19 | -0.04 | -0.05 | -0.02 | 4.12 | 0.27 | 1.59 | 0.11 |
| C11 | 2.89 | -0.29 | 2.85 | 0.06 | 0.04 | 0.03 | -2.54 | -0.58 | -1.03 | 0.10 |
| C12 | 4.08 | -0.24 | 3.73 | 0.01 | 0.01 | 0.06 | 2.95 | -0.16 | -7.60 | 0.21 |
| C13 | 2.90 | -1.03 | 1.64 | 0.07 | -0.01 | 0.03 | -2.33 | 0.95 | -0.69 | 0.10 |
| C14 | 1.71 | -1.05 | 0.82 | 0.01 | 0.01 | 0.01 | -0.85 | 0.92 | 1.32 | -0.01 |
| C15 | -1.41 | 0.77 | -0.07 | -0.05 | -0.03 | -0.01 | -0.57 | 2.53 | -1.15 | 0.02 |
| H16 | -2.67 | -1.33 | -3.42 | -0.08 | 0.05 | 0.02 | 1.38 | -1.79 | 1.02 | 0.09 |
| H17 | -4.01 | -0.49 | -3.65 | 0.07 | 0.00 | 0.00 | -1.76 | 0.45 | 0.15 | 0.06 |
| H18 | -2.98 | -0.77 | -5.13 | 0.06 | 0.04 | -0.07 | -0.22 | 0.11 | 1.91 | 0.07 |
| H19 | -3.44 | 1.71 | -2.16 | -0.01 | 0.05 | 0.06 | 0.98 | -0.21 | -0.67 | 0.03 |
| H20 | -1.68 | 2.14 | -2.23 | 0.05 | -0.02 | 0.09 | -0.59 | -0.47 | -0.46 | 0.03 |
| H21 | -2.77 | -0.56 | -1.06 | 0.01 | -0.06 | 0.09 | 0.14 | 1.06 | -1.06 | 0.08 |
| H22 | 0.22 | 0.27 | -1.66 | -0.02 | 0.00 | -0.02 | 0.11 | 0.13 | 0.09 | 0.00 |
| H23 | -1.40 | -1.31 | 0.54 | -0.04 | 0.01 | -0.02 | 1.03 | 0.94 | -0.25 | 0.01 |
| H24 | -0.38 | 0.76 | 2.78 | 0.00 | -0.02 | 0.05 | 0.16 | 0.32 | 0.11 | 0.00 |
| H25 | 1.61 | 0.82 | 4.12 | -0.02 | -0.04 | -0.03 | -0.22 | 0.05 | 0.21 | 0.00 |
| H26 | 4.71 | 0.63 | 3.36 | 0.03 | 0.02 | -0.03 | -0.61 | -0.86 | 0.76 | 0.03 |
| H27 | 3.78 | -0.09 | 4.62 | -0.04 | 0.06 | -0.11 | -1.49 | 0.79 | 6.66 | 0.31 |
| H28 | 4.69 | -1.14 | 3.53 | 0.00 | 0.00 | -0.02 | -0.34 | 0.50 | 0.74 | 0.01 |
| H29 | 3.83 | -1.51 | 1.35 | 0.10 | 0.02 | 0.06 | -0.01 | -0.28 | -0.34 | 0.01 |
| H30 | 1.67 | -1.59 | -0.13 | -0.05 | 0.01 | -0.01 | 0.21 | 0.20 | 0.48 | 0.01 |
| H31 | -1.17 | 1.79 | 0.27 | -0.03 | -0.01 | 0.03 | -0.21 | -0.52 | -0.33 | 0.00 |

Sum of the work: 2.13 eV. Energy above the relaxed shape: 2.11 eV

**C/N=C(\COC(C)=O)C(F)F**

| atom | x (Å) | y (Å) | z (Å) | dx (Å) | dy (Å) | dz (Å) | Fx (eV/Å) | Fy (eV/Å) | Fz (eV/Å) | work (eV) |
| --- | --- | --- | --- | --- | --- | --- | --- | --- | --- | --- |
| C1 | 1.31 | 2.45 | -0.78 | 0.00 | 0.09 | -0.01 | -1.52 | -6.58 | -1.06 | 0.29 |
| N2 | 0.00 | 2.10 | 0.03 | -0.04 | -0.06 | 0.11 | 1.92 | 2.00 | -1.96 | 0.21 |
| C3 | -0.68 | 1.06 | -0.26 | -0.10 | 0.00 | -0.02 | -1.28 | 4.06 | 3.79 | -0.03 |
| C4 | -0.41 | 0.03 | -1.10 | -0.19 | 0.11 | 0.06 | 7.75 | -5.52 | -2.20 | 1.11 |
| O5 | -0.37 | -1.38 | -0.51 | -0.04 | -0.04 | -0.02 | 0.81 | 0.40 | 2.04 | 0.04 |
| C6 | 0.56 | -1.63 | 0.52 | -0.08 | -0.07 | 0.10 | 4.08 | 7.94 | -1.53 | 0.52 |
| C7 | 0.46 | -2.75 | 1.31 | 0.06 | 0.09 | 0.15 | -6.29 | -5.76 | -4.62 | 0.79 |
| O8 | 1.51 | -0.83 | 0.85 | -0.04 | -0.03 | 0.24 | -3.54 | -1.85 | -2.23 | 0.17 |
| C9 | -1.89 | 0.96 | 0.64 | -0.04 | 0.03 | 0.08 | -0.68 | 1.25 | -3.13 | 0.09 |
| F10 | -2.87 | 0.34 | -0.30 | -0.02 | -0.11 | -0.08 | 0.94 | 1.59 | 2.41 | 0.19 |
| F11 | -1.64 | 0.12 | 1.57 | 0.04 | 0.07 | -0.02 | 0.02 | -3.04 | 2.65 | 0.13 |
| H12 | 1.97 | 1.51 | -0.55 | -0.03 | -0.03 | -0.01 | -0.74 | 1.87 | -0.24 | 0.02 |
| H13 | 1.77 | 3.28 | -0.45 | 0.03 | -0.01 | -0.01 | 1.01 | 2.79 | 1.34 | 0.01 |
| H14 | 1.25 | 2.43 | -1.92 | 0.08 | 0.02 | -0.07 | -0.59 | 0.28 | 1.67 | 0.08 |
| H15 | -0.91 | -0.19 | -1.94 | 0.04 | -0.06 | 0.02 | -2.72 | -0.12 | -2.62 | 0.08 |
| H16 | 0.73 | 0.09 | -1.57 | -0.04 | 0.04 | -0.01 | -2.56 | 0.39 | 1.38 | -0.05 |
| H17 | -0.52 | -2.75 | 1.72 | -0.03 | -0.02 | -0.05 | -0.54 | -0.01 | 1.03 | 0.02 |
| H18 | 0.22 | -3.66 | 0.48 | 0.00 | -0.01 | 0.03 | 0.90 | 1.86 | 2.10 | -0.02 |
| H19 | 1.21 | -3.01 | 1.88 | -0.04 | 0.06 | 0.09 | 3.71 | -0.83 | 2.89 | -0.03 |
| H20 | -2.13 | 1.91 | 1.20 | 0.02 | 0.02 | 0.22 | -0.69 | -0.72 | -1.70 | 0.20 |

Sum of the work: 3.81 eV. Energy above the relaxed shape: 4.04 eV